Electron affinities of radicals (calculated, isolated molecules, 298.15 K, ±0.5 kcal/mol)

radical	anion	electron affinity (kcal/mol)
C#CCC(C)([NH])C#N	C#CCC(C)([NH-])C#N	44.2
C#CC(C)([NH])C#N	C#CC(C)([NH-])C#N	46.5
C#CC([NH])(C#N)CC	C#CC([NH-])(C#N)CC	46.7
C#CC([NH])(C#N)Cc1ccncc1	C#CC([NH-])(C#N)Cc1ccncc1	54.9
[C]#CCC(C)(N)C#N	[C-]#CCC(C)(N)C#N	81.1
[C]#CC(C)(N)C#N	[C-]#CC(C)(N)C#N	83.3
[C]#CC(N)(C#N)CC	[C-]#CC(N)(C#N)CC	83.9
[O]B(O)C(F)Cl	[O-]B(O)C(F)Cl	85.2
[C]#CC(N)(C#N)Cc1ccncc1	[C-]#CC(N)(C#N)Cc1ccncc1	89.3